## Reaction thermochemistry, calculated (gas phase, 298.15 K, ±3 kJ/mol)

reaction,type,reaction enthalpy (kJ/mol),ΔG (kJ/mol),log10 K
CC(C)(C)c1cccc(C=CCO)c1 + O (water) ⇌ CC(C)(C)c1cccc(CC(O)CO)c1,addition of water to the C=C bond,-46.7,2.9,-0.5
CC(C)(C)c1cccc(C=CCO)c1 + Cl (hydrogen chloride) ⇌ CC(C)(C)c1cccc(C(Cl)CCO)c1,addition of hydrogen chloride to the C=C bond,-55.5,-8.0,1.4
CC(C)(C)c1cccc(C=CCO)c1 + O[N+](=O)[O-] (nitric acid) ⇌ CC(C)(C)c1cccc(C=CCO)c1[N+](=O)[O-] + O (water),nitration of the aromatic ring with nitric acid,-94.6,-86.3,15.1
CC(C)(C)c1cccc(C=CCO)c1 + Br (hydrogen bromide) ⇌ CC(C)(C)c1cccc(C(Br)CCO)c1,addition of hydrogen bromide to the C=C bond,-65.1,-17.4,3.0